# Computed torsional profiles (isolated molecules, the rest relaxed at each angle, atoms numbered as in the SMILES, hydrogens last, ±0.4 kJ/mol)

## FCCC(F)F

C2-C3-C4-F5 angle (degrees): torsional energy (kJ/mol)
-120: 14.3
-60: 9.3
0: 21.7
60: 9.3
120: 14.3
180: 0.0

## C#CCc1ccno1

C2-C3-C4-C5 angle (degrees): torsional energy (kJ/mol)
-120: 5.9
-60: 6.5
0: 0.0
60: 6.5
120: 5.9
180: 12.1